**Electron affinities of radicals (computed, gas phase, 298.15 K, ±0.5 kcal/mol)**

radical                   anion                      electron affinity (kcal/mol)
[O]B(O)n1cnnc1            [O-]B(O)n1cnnc1            100.1
[O]B(O)n1cnnc1Cl          [O-]B(O)n1cnnc1Cl          100.5
[O]B(O)n1ncc2ccccc21      [O-]B(O)n1ncc2ccccc21      88.2
[O]B(O)n1nccc1Cl          [O-]B(O)n1nccc1Cl          87.0
[O]B(O)n1nccn1            [O-]B(O)n1nccn1            86.6
[O]B(O)n1nnc(C(F)(F)F)n1  [O-]B(O)n1nnc(C(F)(F)F)n1  103.9